## Computed acidities (gas phase, 298.15 K, ±0.5 kcal/mol)

### Clc1nc(C2CC2)c[nH]1

{"ion_formed": "Clc1nc(C2CC2)c[n-]1", "atom": "N", "deprotonation_enthalpy_kcal_per_mol": 337.9}

### FC(F)(F)c1c[nH]c(-c2ccccc2)n1

{"ion_formed": "FC(F)(F)c1c[n-]c(-c2ccccc2)n1", "atom": "N", "deprotonation_enthalpy_kcal_per_mol": 329.5}

### FC(F)(F)c1c[nH]c(Cc2ccccc2)n1

{"ion_formed": "FC(F)(F)c1c[n-]c(Cc2ccccc2)n1", "atom": "N", "deprotonation_enthalpy_kcal_per_mol": 334.3}

### FC(F)(F)c1c[nH]cn1

{"ion_formed": "FC(F)(F)c1c[n-]cn1", "atom": "N", "deprotonation_enthalpy_kcal_per_mol": 335.3}

### Fc1c[nH]c(Br)n1

{"ion_formed": "Fc1c[n-]c(Br)n1", "atom": "N", "deprotonation_enthalpy_kcal_per_mol": 332.4}